Reaction enthalpies from bond strengths, computed (isolated molecules, 298.15 K, bond dissociation enthalpies in kcal/mol, ±0.5 kcal/mol):

CC(=O)NC=CC(O)CC(=O)O + hydrogen, [H][H] -> CC(=O)NC=CCCC(=O)O + water, O
Broken: C-O in CC(=O)NC=CC(O)CC(=O)O 84.5, H-H in hydrogen, [H][H] 104.1
Formed: C-H in CC(=O)NC=CCCC(=O)O 87.7, O-H in water, O 118.6
ΔH = 188.6 - 206.3 = -17.7 kcal/mol

CC(=O)OC=CC(O)c1ccccc1 + water, O -> phenol, Oc1ccccc1 + CC(=O)OC=CCO
Broken: C-C in CC(=O)OC=CC(O)c1ccccc1 81.6, O-H in water, O 118.6
Formed: C-O in phenol, Oc1ccccc1 111.3, C-H in CC(=O)OC=CCO 78.0
ΔH = 200.2 - 189.3 = 10.9 kcal/mol

CC(C)(C)C(O)C=CC=O + hydrogen bromide, Br -> O=CBr + C=CC(O)C(C)(C)C
Broken: C-C in CC(C)(C)C(O)C=CC=O 97.5, Br-H in hydrogen bromide, Br 87.2
Formed: C-Br in O=CBr 67.7, C-H in C=CC(O)C(C)(C)C 111.1
ΔH = 184.7 - 178.8 = 5.9 kcal/mol